## Calculated bonds broken and formed (gas phase, 298.15 K, bond dissociation enthalpies in kcal/mol, ±0.5 kcal/mol)

COCC=NCC1CC1 + C (methane) -> COC (dimethyl ether) + CC=NCC1CC1; broken O-C in COCC=NCC1CC1 73.3, C-H in C (methane) 104.7; formed O-C in COC (dimethyl ether) 83.5, C-H in CC=NCC1CC1 91.1; ΔH 178.0 - 174.6 = 3.4 kcal/mol